Calculated conformers (isolated molecules, atoms numbered as in the SMILES, hydrogens last, from a machine-learned potential, ±0.004 eV):

O=C([C@H]1CCC[C@H](NO)C1)[C@@H]1CCC[C@H](C(F)(F)F)C1

{"conformer": "1", "shape": "O1-C2-C3-C4 -26°; C6-C7-N8-O9 166°; C7-N8-O9-H30 131°; O1-C2-C11-C12 93°; C14-C15-C16-F17 55°", "energy_above_the_lowest_ev": 0.000}
{"conformer": "2", "shape": "O1-C2-C3-C4 -86°; C6-C7-N8-O9 165°; C7-N8-O9-H30 128°; O1-C2-C11-C12 18°; C14-C15-C16-F17 55°", "energy_above_the_lowest_ev": 0.016}
{"conformer": "3", "shape": "O1-C2-C3-C4 114°; C6-C7-N8-O9 180°; C7-N8-O9-H30 -126°; O1-C2-C11-C12 64°; C14-C15-C16-F17 -62°", "energy_above_the_lowest_ev": 0.050}
{"conformer": "4", "shape": "O1-C2-C3-C4 -129°; C6-C7-N8-O9 72°; C7-N8-O9-H30 -127°; O1-C2-C11-C12 -3°; C14-C15-C16-F17 62°", "energy_above_the_lowest_ev": 0.069}
{"conformer": "5", "shape": "O1-C2-C3-C4 126°; C6-C7-N8-O9 167°; C7-N8-O9-H30 126°; O1-C2-C11-C12 51°; C14-C15-C16-F17 -66°", "energy_above_the_lowest_ev": 0.086}

O=C([C@H]1CCC[C@@H](C(F)(F)F)C1)[C@@H]1CCC[C@H](NO)C1

{"conformer": "1", "shape": "O1-C2-C3-C4 -67°; C6-C7-C8-F9 -58°; O1-C2-C13-C14 -115°; C16-C17-N18-O19 -178°; C17-N18-O19-H40 -125°; C2 on C3 equatorial; C8 on C7 equatorial; C2 on C13 equatorial; N18 on C17 equatorial", "energy_above_the_lowest_ev": 0.000}
{"conformer": "2", "shape": "O1-C2-C3-C4 -66°; C6-C7-C8-F9 -58°; O1-C2-C13-C14 -115°; C16-C17-N18-O19 -55°; C17-N18-O19-H40 -127°; C2 on C3 equatorial; C8 on C7 equatorial; C2 on C13 equatorial; N18 on C17 equatorial", "energy_above_the_lowest_ev": 0.010}
{"conformer": "3", "shape": "O1-C2-C3-C4 -104°; C6-C7-C8-F9 -58°; O1-C2-C13-C14 -158°; C16-C17-N18-O19 -55°; C17-N18-O19-H40 -126°; C2 on C3 equatorial; C8 on C7 equatorial; C2 on C13 equatorial; N18 on C17 equatorial", "energy_above_the_lowest_ev": 0.057}
{"conformer": "4", "shape": "O1-C2-C3-C4 -91°; C6-C7-C8-F9 65°; O1-C2-C13-C14 27°; C16-C17-N18-O19 73°; C17-N18-O19-H40 -125°", "energy_above_the_lowest_ev": 0.176}
{"conformer": "5", "shape": "O1-C2-C3-C4 112°; C6-C7-C8-F9 -62°; O1-C2-C13-C14 70°; C16-C17-N18-O19 74°; C17-N18-O19-H40 -125°", "energy_above_the_lowest_ev": 0.231}

O=C(C1CCCC1)[C@]1(Cc2ncco2)C[C@H]2NCCCC[C@@H]2[C@@H]1O

{"conformer": "1", "shape": "O1-C2-C3-C4 42°; O1-C2-C8-C9 -108°; C2-C8-C9-C10 -62°; C8-C9-C10-N11 -75°; C22-C23-O24-H52 -73°; hydrogen bond O24-H···O1 1.91 Å", "energy_above_the_lowest_ev": 0.000}
{"conformer": "2", "shape": "O1-C2-C3-C4 55°; O1-C2-C8-C9 -101°; C2-C8-C9-C10 177°; C8-C9-C10-N11 -101°; C22-C23-O24-H52 -175°; hydrogen bond O24-H···O1 1.95 Å", "energy_above_the_lowest_ev": 0.018}
{"conformer": "3", "shape": "O1-C2-C3-C4 79°; O1-C2-C8-C9 -24°; C2-C8-C9-C10 -68°; C8-C9-C10-N11 0°; C22-C23-O24-H52 76°", "energy_above_the_lowest_ev": 0.060}
{"conformer": "4", "shape": "O1-C2-C3-C4 106°; O1-C2-C8-C9 -44°; C2-C8-C9-C10 -72°; C8-C9-C10-N11 -98°; C22-C23-O24-H52 73°", "energy_above_the_lowest_ev": 0.062}
{"conformer": "5", "shape": "O1-C2-C3-C4 -32°; O1-C2-C8-C9 -31°; C2-C8-C9-C10 -71°; C8-C9-C10-N11 10°; C22-C23-O24-H52 169°", "energy_above_the_lowest_ev": 0.125}

O=C(C1CCCC1)[C@H]1CCN[C@H]2CCOC[C@@H]21

{"conformer": "1", "shape": "O1-C2-C3-C4 13°; O1-C2-C8-C9 -90°; C2 on C8 equatorial; C13 on C12 equatorial; C16 on C17 equatorial; N11 on C12 equatorial; C8 on C17 equatorial", "energy_above_the_lowest_ev": 0.000}
{"conformer": "2", "shape": "O1-C2-C3-C4 -96°; O1-C2-C8-C9 -89°; C2 on C8 equatorial; C13 on C12 equatorial; C16 on C17 equatorial; N11 on C12 equatorial; C8 on C17 equatorial", "energy_above_the_lowest_ev": 0.006}
{"conformer": "3", "shape": "O1-C2-C3-C4 -17°; O1-C2-C8-C9 -49°; C2 on C8 equatorial; C13 on C12 equatorial; C16 on C17 equatorial; N11 on C12 equatorial; C8 on C17 equatorial", "energy_above_the_lowest_ev": 0.021}
{"conformer": "4", "shape": "O1-C2-C3-C4 -70°; O1-C2-C8-C9 120°; C2 on C8 equatorial; C13 on C12 equatorial; C16 on C17 equatorial; N11 on C12 equatorial; C8 on C17 equatorial", "energy_above_the_lowest_ev": 0.034}
{"conformer": "5", "shape": "O1-C2-C3-C4 131°; O1-C2-C8-C9 -78°; C2 on C8 equatorial; C13 on C12 equatorial; C16 on C17 equatorial; N11 on C12 equatorial; C8 on C17 equatorial", "energy_above_the_lowest_ev": 0.059}

O=C(C1CCCC1)[C@H]1CCN[C@@H]2CCOC[C@@H]21

{"conformer": "1", "shape": "O1-C2-C3-C4 -87°; O1-C2-C8-C9 -102°; C2 on C8 axial; C13 on C12 equatorial; C16 on C17 axial; N11 on C12 axial; C8 on C17 equatorial", "energy_above_the_lowest_ev": 0.000}
{"conformer": "2", "shape": "O1-C2-C3-C4 -42°; O1-C2-C8-C9 -123°; C2 on C8 axial; C13 on C12 equatorial; C16 on C17 axial; N11 on C12 axial; C8 on C17 equatorial", "energy_above_the_lowest_ev": 0.002}
{"conformer": "3", "shape": "O1-C2-C3-C4 -119°; O1-C2-C8-C9 -140°; C2 on C8 axial; C13 on C12 equatorial; C16 on C17 axial; N11 on C12 axial; C8 on C17 equatorial", "energy_above_the_lowest_ev": 0.050}
{"conformer": "4", "shape": "O1-C2-C3-C4 -95°; O1-C2-C8-C9 -97°", "energy_above_the_lowest_ev": 0.101}
{"conformer": "5", "shape": "O1-C2-C3-C4 135°; O1-C2-C8-C9 -71°", "energy_above_the_lowest_ev": 0.135}

O=C([C@H]1CCC[C@H]2CCC[C@H]3CCCC[C@]32S1)[C@@H]1C[C@H]1[N+](=O)[O-]

{"conformer": "1", "shape": "O1-C2-C3-C4 -18°; O1-C2-C18-C19 37°; C19-C20-N21-O22 -148°", "energy_above_the_lowest_ev": 0.000}
{"conformer": "2", "shape": "O1-C2-C3-C4 -15°; O1-C2-C18-C19 31°; C19-C20-N21-O22 26°", "energy_above_the_lowest_ev": 0.112}
{"conformer": "3", "shape": "O1-C2-C3-C4 -98°; O1-C2-C18-C19 31°; C19-C20-N21-O22 32°", "energy_above_the_lowest_ev": 0.202}